Electron affinities of radicals, computed (gas phase, 298.15 K, ±0.7 kcal/mol)

radical	anion	electron affinity (kcal/mol)
Cc1ccc(F)cc1[N]OC(F)(F)F	Cc1ccc(F)cc1[N-]OC(F)(F)F	54.2
Cc1ccc([N]C(=O)CN=Cc2ccncc2)c([N+](=O)[O-])c1Cl	Cc1ccc([N-]C(=O)CN=Cc2ccncc2)c([N+](=O)[O-])c1Cl	86.3
Cc1ccc(NC(=O)[CH]N=Cc2ccncc2)c([N+](=O)[O-])c1Cl	Cc1ccc(NC(=O)[CH-]N=Cc2ccncc2)c([N+](=O)[O-])c1Cl	62.3
Cc1ccc([N]N)c(COC(F)(F)F)c1	Cc1ccc([N-]N)c(COC(F)(F)F)c1	35.1
Cc1ccc(N[NH])c(COC(F)(F)F)c1	Cc1ccc(N[NH-])c(COC(F)(F)F)c1	19.2
Cc1ccc([N]N)cc1C(O)c1cncnc1F	Cc1ccc([N-]N)cc1C(O)c1cncnc1F	36.2
Cc1ccc(N[NH])cc1C(O)c1cncnc1F	Cc1ccc(N[NH-])cc1C(O)c1cncnc1F	20.9
Cc1ccc(NN)cc1C([O])c1cncnc1F	Cc1ccc(NN)cc1C([O-])c1cncnc1F	68.5
Cc1ccc([N]N)nc1	Cc1ccc([N-]N)nc1	28.7
Cc1ccc(N[NH])nc1	Cc1ccc(N[NH-])nc1	15.3
Cc1ccc([N]O)cc1Nc1cccc(S(C)(=O)=O)n1	Cc1ccc([N-]O)cc1Nc1cccc(S(C)(=O)=O)n1	41.8
Cc1ccc(N[O])cc1Nc1cccc(S(C)(=O)=O)n1	Cc1ccc(N[O-])cc1Nc1cccc(S(C)(=O)=O)n1	33.4
Cc1ccc(NO)cc1[N]c1cccc(S(C)(=O)=O)n1	Cc1ccc(NO)cc1[N-]c1cccc(S(C)(=O)=O)n1	64.9
[CH2]S(=O)(=O)c1cccc(Nc2cc(NO)ccc2C)n1	[CH2-]S(=O)(=O)c1cccc(Nc2cc(NO)ccc2C)n1	59.3